**Bonds broken and formed, computed (gas phase, 298.15 K, bond dissociation enthalpies in kJ/mol, ±2 kJ/mol)**

CCC(C(=O)O)C(=O)NCC(N)=O + methane, C -> CCC(C)C(=O)O + NC(=O)CNC=O: ΔH 38.1 kJ/mol
  broken: C-C in CCC(C(=O)O)C(=O)NCC(N)=O 346.0, C-H in methane, C 438.0
  formed: C-C in CCC(C)C(=O)O 347.7, C-H in NC(=O)CNC=O 398.2

CC(C)(C)CC(=O)C=CCCN + methane, C -> ethane, CC + CC(C)CC(=O)C=CCCN: ΔH 17.4 kJ/mol
  broken: C-C in CC(C)(C)CC(=O)C=CCCN 362.1, C-H in methane, C 438.0
  formed: C-C in ethane, CC 376.5, C-H in CC(C)CC(=O)C=CCCN 406.2

C=CCC(N)(C#N)Cc1ccc(C)cc1 + chlorine, ClCl -> Cc1ccc(CCl)cc1 + C=CCC(N)(Cl)C#N: ΔH -75.8 kJ/mol
  broken: C-C in C=CCC(N)(C#N)Cc1ccc(C)cc1 269.8, Cl-Cl in chlorine, ClCl 242.0
  formed: C-Cl in Cc1ccc(CCl)cc1 299.6, C-Cl in C=CCC(N)(Cl)C#N 288.0

CCNCO + methane, C -> propane, CCC + NCO: ΔH -10.4 kJ/mol
  broken: C-N in CCNCO 347.8, C-H in methane, C 438.0
  formed: C-C in propane, CCC 372.4, N-H in NCO 423.8